Calculated conformers (isolated molecules, atoms numbered as in the SMILES, hydrogens last, from a machine-learned potential, ±0.4 kJ/mol):

C=CCCN(C=O)Cc1cccs1:

conformer: shape | ΔE (kJ/mol)
1: C1-C2-C3-C4 -114°; C2-C3-C4-N5 63°; C3-C4-N5-C6 -100°; C4-N5-C6-O7 176°; C4-N5-C8-C9 -93° | 0.00
2: C1-C2-C3-C4 -115°; C2-C3-C4-N5 64°; C3-C4-N5-C6 81°; C4-N5-C6-O7 0°; C4-N5-C8-C9 -68° | 3.80
3: C1-C2-C3-C4 -113°; C2-C3-C4-N5 65°; C3-C4-N5-C6 -113°; C4-N5-C6-O7 -174°; C4-N5-C8-C9 81° | 3.92
4: C1-C2-C3-C4 -128°; C2-C3-C4-N5 57°; C3-C4-N5-C6 -96°; C4-N5-C6-O7 2°; C4-N5-C8-C9 -66° | 4.69
5: C1-C2-C3-C4 -113°; C2-C3-C4-N5 -177°; C3-C4-N5-C6 -81°; C4-N5-C6-O7 171°; C4-N5-C8-C9 -73° | 5.91

C[S@](=O)[C@H](O)/C=C\[N+](=O)[O-]:

1: C1-S2-C4-O5 72°; S2-C4-O5-H15 35°; S2-C4-C6-C7 -82°; C6-C7-N8-O9 12°; hydrogen bond O5-H···O3 1.95 Å | 0.00
2: C1-S2-C4-O5 161°; S2-C4-O5-H15 -42°; S2-C4-C6-C7 -106°; C6-C7-N8-O9 -163°; hydrogen bond O5-H···O3 2.12 Å | 9.44
3: C1-S2-C4-O5 -64°; S2-C4-O5-H15 -80°; S2-C4-C6-C7 98°; C6-C7-N8-O9 170°; hydrogen bond O5-H···O10 1.75 Å | 15.77
4: C1-S2-C4-O5 -71°; S2-C4-O5-H15 171°; S2-C4-C6-C7 -174°; C6-C7-N8-O9 169°; hydrogen bond O5-H···O10 1.98 Å | 17.66

C[S@](=O)[C@@H](O)/C=C/[N+](=O)[O-]:

1: C1-S2-C4-O5 77°; S2-C4-O5-H15 29°; S2-C4-C6-C7 -114°; C6-C7-N8-O9 179°; hydrogen bond O5-H···O3 1.90 Å | 0.00
2: C1-S2-C4-O5 157°; S2-C4-O5-H15 -43°; S2-C4-C6-C7 -109°; C6-C7-N8-O9 179°; hydrogen bond O5-H···O3 2.14 Å | 4.77
3: C1-S2-C4-O5 74°; S2-C4-O5-H15 33°; S2-C4-C6-C7 118°; C6-C7-N8-O9 -180°; hydrogen bond O5-H···O3 1.96 Å | 6.59
4: C1-S2-C4-O5 75°; S2-C4-O5-H15 34°; S2-C4-C6-C7 25°; C6-C7-N8-O9 -180°; hydrogen bond O5-H···O3 1.96 Å | 10.91
5: C1-S2-C4-O5 -68°; S2-C4-O5-H15 -72°; S2-C4-C6-C7 -127°; C6-C7-N8-O9 180° | 12.84

C[S@](=O)[C@@H](O)/C=C\[N+](=O)[O-]:

1: C1-S2-C4-O5 89°; S2-C4-O5-H15 17°; S2-C4-C6-C7 74°; C6-C7-N8-O9 -8°; hydrogen bond O5-H···O3 1.80 Å | 0.00
2: C1-S2-C4-O5 144°; S2-C4-O5-H15 -34°; S2-C4-C6-C7 102°; C6-C7-N8-O9 -14°; hydrogen bond O5-H···O3 1.94 Å | 11.96
3: C1-S2-C4-O5 -55°; S2-C4-O5-H15 -167°; S2-C4-C6-C7 -169°; C6-C7-N8-O9 171°; hydrogen bond O5-H···O10 1.91 Å | 22.15